# Bonds broken and formed (computed, isolated molecules, 298.15 K, bond dissociation enthalpies in kcal/mol, ±0.6 kcal/mol)

O=[N+]([O-])CC=Cc1cccc(Br)c1 + ClCl → Cl + O=[N+]([O-])C(Cl)C=Cc1cccc(Br)c1; broken H-C in O=[N+]([O-])CC=Cc1cccc(Br)c1 79.3, Cl-Cl in ClCl 57.8; formed H-Cl in Cl 103.0, C-Cl in O=[N+]([O-])C(Cl)C=Cc1cccc(Br)c1 58.8; ΔH 137.1 - 161.8 = -24.7 kcal/mol

Fc1ccc(C2CN=NN2)cc1 + S → Fc1ccc(S)cc1 + C1CNN=N1; broken C-C in Fc1ccc(C2CN=NN2)cc1 95.2, S-H in S 90.9; formed C-S in Fc1ccc(S)cc1 87.6, C-H in C1CNN=N1 90.7; ΔH 186.1 - 178.3 = 7.8 kcal/mol